Reaction thermochemistry (computed, isolated molecules, 298.15 K, from a machine-learned potential, ±0.7 kcal/mol)

| reaction | type | heat of reaction (kcal/mol) | Gibbs energy of reaction (kcal/mol) |
| --- | --- | --- | --- |
| C=C(C)C=C=CCc1ccccc1 + O → C=C(C)C=CC(O)Cc1ccccc1 | addition of water to the C=C bond | -21.8 | -10.0 |
| C=C(C)C=C=CCc1ccccc1 + ClCl → C=C(C)C=C=CCc1ccccc1Cl + Cl | chlorination of the aromatic ring | -30.1 | -29.2 |
| C=C(C)CC=C=CS(C)=O + Br → CS(=O)C=C=CCC(C)(C)Br | addition of hydrogen bromide to the C=C bond | -19.3 | -8.1 |
| C=C(C)CC=C=CS(C)=O + ClCl → C=C(CCl)CC=C=CS(C)=O + Cl | chlorination of a saturated carbon | -30.7 | -29.2 |
| C=C(C)CC=C=C[SiH3] + O → C=C(C)CCC(O)=C[SiH3] | addition of water to the C=C bond | -25.6 | -13.6 |
| C=C(C)CC=C=C[SiH3] + Cl → CC(CCl)CC=C=C[SiH3] | addition of hydrogen chloride to the C=C bond | -13.6 | -1.9 |
| C=C(C)CC=C=Cc1ccncc1 + [H][H] → C=C(C)CCC=Cc1ccncc1 | hydrogenation of the C=C bond | -38.7 | -29.7 |
| C=C(C)CC=C=Cc1ccncc1 + Cl → C=C(C)CC=CC(Cl)c1ccncc1 | addition of hydrogen chloride to the C=C bond | -21.0 | -10.0 |